Isomers (calculated, isolated molecules, 298.15 K, machine-learned potential, ±0.3 kcal/mol)

C12H13ClO:

| isomer | enthalpy above the lowest of these (kcal/mol) |
| --- | --- |
| C=C[C@@H](CCl)O/C=C/c1ccccc1 | 0.7 |
| C=C[C@@H](CCl)O/C=C\c1ccccc1 | 0.0 |

C10H13ClN4O2:

| isomer | enthalpy above the lowest of these (kcal/mol) |
| --- | --- |
| CC(=O)NN[C@H]1C[C@H](Oc2ncc(Cl)cn2)C1 | 0.4 |
| CC(=O)NN[C@H]1C[C@@H](Oc2ncc(Cl)cn2)C1 | 0.0 |